# Computed geometry of C[C@H]1C[C@@H]2CC[C@]2(OC(F)(F)F)SC[C@H]1CO, C11H17F3O2S (isolated molecules, Å, at the energy minimum)

Rotational constants (GHz): 0.600, 0.330, 0.277

34
C11H17F3O2S
H -1.479 -3.463 -1.284
C -1.466 -2.659 -0.553
H 1.643 0.304 -0.956
H 0.042 -3.704 0.657
H -1.676 1.950 0.072
H 1.017 0.991 1.145
F 2.164 -0.671 2.619
C -0.594 1.838 -0.046
C -1.147 -0.233 -1.425
C -0.054 1.175 1.217
H 1.630 1.839 -1.826
S -0.851 -0.361 1.745
F 1.370 -2.666 2.632
F 3.211 -2.235 1.596
C -0.717 -2.933 0.765
H -0.131 4.857 0.968
H -0.788 1.723 -2.137
H -2.116 -0.080 -0.945
H -1.356 -0.464 -2.474
C 1.999 -1.767 1.876
O 1.377 -1.518 0.711
C -0.025 3.247 -0.130
H -2.482 -2.309 -0.382
H 1.210 0.351 -2.659
H 1.068 3.220 -0.082
H -1.301 -3.122 1.662
H -0.208 1.852 2.056
O -0.550 3.996 0.960
C 1.117 0.885 -1.713
C -0.067 -1.540 0.648
H 0.340 -1.808 -1.435
C -0.356 1.081 -1.363
H -0.315 3.700 -1.083
C -0.509 -1.476 -0.836